Computed forces (±0.00018 hartree/bohr), one bond to hydrogen stretched or pressed. Atoms in the order of the SMILES, hydrogens last

molecule,bond,relaxed length (bohr),length (bohr),"force on H, away from its neighbour (hartree/bohr)",energy above the relaxed shape (hartree)
COCCC(=O)O/N=C/CC(C)=O,C3–H18,2.068,1.902,0.0708,0.0054